## Computed reaction energies (gas phase, 298.15 K, from a machine-learned potential, ±0.8 kcal/mol)

{"reaction": "CC(C)C1CCCC(C(=O)O)NC1 + C → CC1CCCC(C(=O)O)NC1 + CCC", "type": "exchange of groups with methane", "delta_h_kcal_per_mol": 3.4}
{"reaction": "CC(C)C1CCCC(C)N1CCO + ClCl → CC(C)C1CC(Cl)CC(C)N1CCO + Cl", "type": "chlorination of a saturated carbon", "delta_h_kcal_per_mol": -30.3}
{"reaction": "CC(C)C1CCCCC1C(C)c1cn[nH]n1 + ClCl → CC(C)C1CCCCC1C(C)(Cl)c1cn[nH]n1 + Cl", "type": "chlorination of a saturated carbon", "delta_h_kcal_per_mol": -24.6}
{"reaction": "CC(C)C1CCCCS1 + C → CC + CCC1CCCCS1", "type": "exchange of groups with methane", "delta_h_kcal_per_mol": 3.1}
{"reaction": "CC(C)C1CCCCSC1(Oc1nnns1)C(F)F + OO → CC(C)C1CCCCS(=O)C1(Oc1nnns1)C(F)F + O", "type": "oxidation of the sulfur atom with hydrogen peroxide", "delta_h_kcal_per_mol": -43.6}
{"reaction": "CC(C)C1CCCOC1[Si](C)(C)C + ClCl → CC(C)C1CCC(Cl)OC1[Si](C)(C)C + Cl", "type": "chlorination of a saturated carbon", "delta_h_kcal_per_mol": -32.6}
{"reaction": "CC(C)C1CCCSC1 + ClCl → CC(C)(Cl)C1CCCSC1 + Cl", "type": "chlorination of a saturated carbon", "delta_h_kcal_per_mol": -33.1}
{"reaction": "CC(C)C1CCN(CCCc2cnncn2)CSC1 + ClCl → CC(C)C1CCN(CCCc2ncnnc2Cl)CSC1 + Cl", "type": "chlorination of the aromatic ring", "delta_h_kcal_per_mol": -27.3}
{"reaction": "CC(C)C1CCNC1(CN)S(=O)(=O)c1nsnc1C(Cl)=NO + [H][H] → CC(C)C1CCNC1(CN)S(=O)(=O)c1nsnc1C(Cl)NO", "type": "hydrogenation of the C=N bond", "delta_h_kcal_per_mol": -13.2}
{"reaction": "CC(C)C1CCNC1C + ClCl → CC(C)C1C(Cl)CNC1C + Cl", "type": "chlorination of a saturated carbon", "delta_h_kcal_per_mol": -32.0}